# Calculated heats of reaction (gas phase, 298.15 K, from a machine-learned potential, ±3 kJ/mol)

reaction: type | reaction enthalpy (kJ/mol)
COC(C)(O)Oc1ccccc1 + chlorine, ClCl → COC(C)(O)Oc1cccc(Cl)c1 + hydrogen chloride, Cl: chlorination of the aromatic ring | -121.9
COC(C)(O)Oc1ccccc1 → C=C(OC)Oc1ccccc1 + water, O: loss of water | 87.8
COC(C)(O)Oc1ccccc1 + chlorine, ClCl → CC(O)(OCCl)Oc1ccccc1 + hydrogen chloride, Cl: chlorination of a saturated carbon | -127.5
COC(C)(O)Oc1ccccc1 + nitric acid, O[N+](=O)[O-] → COC(C)(O)Oc1ccc([N+](=O)[O-])cc1 + water, O: nitration of the aromatic ring with nitric acid | -130.3
C=CC(SC=CCl)C(F)(F)F + hydrogen chloride, Cl → CC(Cl)C(SC=CCl)C(F)(F)F: addition of hydrogen chloride to the C=C bond | -62.9
C=CC(SC=CCl)C(F)(F)F + hydrogen, [H][H] → C=CC(SCCCl)C(F)(F)F: hydrogenation of the C=C bond | -124.8
C=CC(SC=CCl)C(F)(F)F + methane, C → C=CC(C)SC=CCl + fluoroform, FC(F)F: exchange of groups with methane | 12.7
C=CC(SC=CCl)C(F)(F)F + hydrogen peroxide, OO → C=CC(S(=O)C=CCl)C(F)(F)F + water, O: oxidation of the sulfur atom with hydrogen peroxide | -191.6
O=CC1NC1F + methylamine, CN → CN=CC1NC1F + water, O: imine formation with methylamine | -25.6
O=CC1NC1F + methane, C → formaldehyde, C=O + CC1NC1F: exchange of groups with methane | 45.9
O=CC1NC1F + chlorine, ClCl → O=CC1NC1(F)Cl + hydrogen chloride, Cl: chlorination of a saturated carbon | -108.8
O=CC1NC1F + hydrogen peroxide, OO → O=C(O)C1NC1F + water, O: oxidation of the C(=O)-H group with hydrogen peroxide | -367.7
CN(C)C1CN(C=O)CCO1 + hydrogen peroxide, OO → CN(C)C1CN(C(=O)O)CCO1 + water, O: oxidation of the C(=O)-H group with hydrogen peroxide | -343.1
CN(C)C1CN(C=O)CCO1 + chlorine, ClCl → CN(C)C1OCCN(C=O)C1Cl + hydrogen chloride, Cl: chlorination of a saturated carbon | -120.0
CN(C)C1CN(C=O)CCO1 + chlorine, ClCl → CN(C)C1(Cl)CN(C=O)CCO1 + hydrogen chloride, Cl: chlorination of a saturated carbon | -152.1
CC(=O)OCNC(=O)c1cccc(C=O)c1 + chlorine, ClCl → CC(=O)OC(Cl)NC(=O)c1cccc(C=O)c1 + hydrogen chloride, Cl: chlorination of a saturated carbon | -112.6
CC(=O)OCNC(=O)c1cccc(C=O)c1 + water, O → acetic acid, CC(=O)O + O=Cc1cccc(C(=O)NCO)c1: hydrolysis of the C(=O)-O bond | 9.5
CC(=O)OCNC(=O)c1cccc(C=O)c1 + hydrogen peroxide, OO → CC(=O)OCNC(=O)c1cccc(C(=O)O)c1 + water, O: oxidation of the C(=O)-H group with hydrogen peroxide | -365.1
CC(=O)OCNC(=O)c1cccc(C=O)c1 + chlorine, ClCl → CC(=O)OCNC(=O)c1cccc(C=O)c1Cl + hydrogen chloride, Cl: chlorination of the aromatic ring | -98.2